Computed conformers of N#Cc1ccc([C@H](O)/C=C/CC(=O)O)cc1 (isolated molecules, atoms numbered as in the SMILES, hydrogens last, ±0.1 kcal/mol)

conformer: shape | energy above the lowest (kcal/mol)
1: C5-C6-C7-O8 3°; C6-C7-O8-H20 -176°; C6-C7-C9-C10 -117°; C9-C10-C11-C12 -121°; C10-C11-C12-O13 -6° | 0.00
2: C5-C6-C7-O8 9°; C6-C7-O8-H20 -175°; C6-C7-C9-C10 -122°; C9-C10-C11-C12 127°; C10-C11-C12-O13 7° | 0.15
3: C5-C6-C7-O8 -166°; C6-C7-O8-H20 -172°; C6-C7-C9-C10 -120°; C9-C10-C11-C12 119°; C10-C11-C12-O13 -123° | 0.93
4: C5-C6-C7-O8 -174°; C6-C7-O8-H20 -175°; C6-C7-C9-C10 -120°; C9-C10-C11-C12 -115°; C10-C11-C12-O13 124° | 0.95